Electron affinities of radicals (calculated, gas phase, 298.15 K, machine-learned potential, ±2 kJ/mol)

| radical | anion | electron affinity (kJ/mol) |
| --- | --- | --- |
| [O]c1c(C=Cc2cnncn2)cc(Cl)cc1C(=O)O | O=C(O)c1cc(Cl)cc(C=Cc2cnncn2)c1[O-] | 388.6 |
| COC([O])(CS(C)=O)B(O)O | COC([O-])(CS(C)=O)B(O)O | 280.6 |
| COC(O)([CH]S(C)=O)B(O)O | COC(O)([CH-]S(C)=O)B(O)O | 231.6 |
| [CH2]S(=O)CC(O)(OC)B(O)O | [CH2-]S(=O)CC(O)(OC)B(O)O | 223.4 |
| [CH2]C(=O)OCNC(=O)NCCl | [CH2-]C(=O)OCNC(=O)NCCl | 224.8 |
| CC(=O)OC[N]C(=O)NCCl | CC(=O)OC[N-]C(=O)NCCl | 322.7 |
| [CH2]C(=O)OC1CCC(=O)C(Cl)C1 | [CH2-]C(=O)OC1CCC(=O)C(Cl)C1 | 219.2 |
| CC(=O)OC1C[CH]C(=O)C(Cl)C1 | CC(=O)OC1C[CH-]C(=O)C(Cl)C1 | 212.6 |
| CC(=O)OC1CCC(=O)[C](Cl)C1 | CC(=O)OC1CCC(=O)[C-](Cl)C1 | 202.8 |
| CN(C)c1cccc([N]O)c1 | CN(C)c1cccc([N-]O)c1 | 126.7 |
| CN(C)c1cccc(N[O])c1 | CN(C)c1cccc(N[O-])c1 | 99.0 |
| [CH2]S(=O)(=O)C1CCC(S)C1 | [CH2-]S(=O)(=O)C1CCC(S)C1 | 239.6 |
| CS(=O)(=O)[C]1CCC(S)C1 | CS(=O)(=O)[C-]1CCC(S)C1 | 182.9 |
| CS(=O)(=O)C1CCC([S])C1 | CS(=O)(=O)C1CCC([S-])C1 | 259.9 |
| [CH2]C(=O)Nc1cccc(S(=O)(=O)NCC#N)c1 | [CH2-]C(=O)Nc1cccc(S(=O)(=O)NCC#N)c1 | 235.9 |
| CC(=O)[N]c1cccc(S(=O)(=O)NCC#N)c1 | CC(=O)[N-]c1cccc(S(=O)(=O)NCC#N)c1 | 335.0 |
| CC(=O)Nc1cccc(S(=O)(=O)[N]CC#N)c1 | CC(=O)Nc1cccc(S(=O)(=O)[N-]CC#N)c1 | 373.4 |
| CC(=O)Nc1cccc(S(=O)(=O)N[CH]C#N)c1 | CC(=O)Nc1cccc(S(=O)(=O)N[CH-]C#N)c1 | 237.5 |
| COC([O])(Cc1cccs1)OC | COC([O-])(Cc1cccs1)OC | 318.5 |
| [NH]c1cccc(CC=O)c1 | [NH-]c1cccc(CC=O)c1 | 187.9 |
| Nc1cccc([CH]C=O)c1 | Nc1cccc([CH-]C=O)c1 | 205.4 |
| [O]B(O)CN=CCCO | [O-]B(O)CN=CCCO | 331.2 |
| Cc1ccc([CH]S(N)(=O)=O)cc1 | Cc1ccc([CH-]S(N)(=O)=O)cc1 | 211.1 |
| Cc1ccc(CS([NH])(=O)=O)cc1 | Cc1ccc(CS([NH-])(=O)=O)cc1 | 321.9 |